# Calculated bond dissociation enthalpies of CS(=O)CC(=O)Cl (isolated molecules, 298.15 K, ±1.8 kJ/mol)

bond: radicals formed | bond dissociation enthalpy (kJ/mol)
- C-S: [CH3] + O=[S]CC(=O)Cl | 230
- C-S: C[S]=O + [CH2]C(=O)Cl | 191
- C-C: [CH2]S(C)=O + O=[C]Cl | 346
- C-Cl: CS(=O)C[C]=O + [Cl] | 345
- C-H: [CH2]S(=O)CC(=O)Cl + [H] | 426
- C-H: CS(=O)[CH]C(=O)Cl + [H] | 390